Bond lengths and angles (calculated, gas phase, atoms numbered as in the SMILES, hydrogens last)

NCCOC(=O)OCC(F)F

| bond | length (Å) |
| --- | --- |
| N1-C2 | 1.457 |
| C2-C3 | 1.504 |
| C3-O4 | 1.444 |
| O4-C5 | 1.324 |
| C5=O6 | 1.203 |
| C5-O7 | 1.340 |
| O7-C8 | 1.425 |
| C8-C9 | 1.510 |
| C9-F10 | 1.357 |
| C9-F11 | 1.355 |

| angle | value (degrees) |
| --- | --- |
| N1-C2-C3 | 109.8 |
| C2-C3-O4 | 106.4 |
| C3-O4-C5 | 114.4 |
| O4-C5-O6 | 126.5 |
| O4-C5-O7 | 108.0 |
| O6-C5-O7 | 125.5 |
| C5-O7-C8 | 114.4 |
| O7-C8-C9 | 111.2 |
| C8-C9-F10 | 107.7 |
| C8-C9-F11 | 109.9 |
| F10-C9-F11 | 107.6 |

NCCOC(=O)OCF

| bond | length (Å) |
| --- | --- |
| N1-C2 | 1.457 |
| C2-C3 | 1.504 |
| C3-O4 | 1.444 |
| O4-C5 | 1.323 |
| C5=O6 | 1.198 |
| C5-O7 | 1.351 |
| O7-C8 | 1.398 |
| C8-F9 | 1.365 |

| angle | value (degrees) |
| --- | --- |
| N1-C2-C3 | 109.8 |
| C2-C3-O4 | 106.4 |
| C3-O4-C5 | 114.3 |
| O4-C5-O6 | 126.9 |
| O4-C5-O7 | 107.4 |
| O6-C5-O7 | 125.7 |
| C5-O7-C8 | 114.6 |
| O7-C8-F9 | 109.3 |